Distorted molecules: calculated positions (Å) and forces (eV/Å, ±0.009); atoms in the order of the SMILES, hydrogens last

**N#C[C@@H]1N[C@H]1N**

Energy above the relaxed shape: 0.149 eV

atom x y z Fx Fy Fz
N1 0.777 -1.264 -2.874 -0.162 0.186 0.312
C2 0.334 -0.672 -1.980 0.222 -0.171 -0.184
C3 -0.233 0.047 -0.866 -1.149 -0.007 0.669
N4 0.548 1.144 -0.301 0.290 -0.313 0.452
C5 0.316 -0.046 0.532 2.487 -0.969 -1.751
N6 -0.578 0.046 1.606 -1.044 -1.068 0.125
H7 -1.329 0.149 -0.883 0.602 0.013 -0.196
H8 -0.086 1.832 0.065 -0.394 0.512 -0.134
H9 1.270 -0.665 0.588 -1.335 0.768 0.251
H10 -1.029 -0.880 1.754 0.514 1.154 0.138
H11 -0.090 0.337 2.435 -0.031 -0.107 0.319

**O=C(/C=C(\O)C(F)(F)F)CCCO**

Energy above the relaxed shape: 0.457 eV

atom x y z Fx Fy Fz
O1 1.339 0.557 -0.394 -1.172 -1.611 0.039
C2 0.442 -0.092 0.220 0.985 1.008 0.598
C3 -0.052 -1.400 -0.140 2.479 0.517 -3.095
C4 0.496 -1.955 -1.301 -2.254 -0.972 2.222
O5 1.395 -1.436 -2.071 0.465 0.403 -0.213
C6 -0.007 -3.350 -1.763 1.411 1.072 -0.648
F7 1.043 -4.182 -1.830 -0.306 -0.088 0.220
F8 -0.483 -3.232 -3.001 -0.341 -0.173 0.022
F9 -0.929 -3.876 -0.983 -0.033 0.067 0.091
C10 -0.092 0.484 1.507 -1.117 1.729 -1.106
C11 0.119 2.038 1.578 0.070 -1.783 2.693
C12 -0.874 2.811 0.834 -1.579 -0.220 -2.016
O13 -0.966 2.344 -0.575 -0.500 0.719 1.738
H14 -0.794 -1.900 0.395 -0.904 -0.572 0.725
H15 1.627 -0.559 -1.657 -0.016 0.043 0.007
H16 0.378 0.001 2.332 0.408 -0.447 0.612
H17 -1.176 0.273 1.541 0.425 -0.033 0.155
H18 1.124 2.243 1.280 0.642 0.293 -0.207
H19 0.016 2.307 2.674 0.253 -0.096 -1.116
H20 -1.890 2.662 1.243 0.464 0.058 -0.242
H21 -0.653 3.873 0.863 0.035 0.181 -0.089
H22 -0.064 2.328 -0.869 0.586 -0.096 -0.392